Conformers, computed (isolated molecules, atoms numbered as in the SMILES, hydrogens last, from a machine-learned potential, ±0.1 kcal/mol)

COC(CC(F)F)(OC)c1ccc(C#N)cc1:

| conformer | shape | energy above the lowest (kcal/mol) |
| --- | --- | --- |
| 1 | C1-O2-C3-C4 58°; O2-C3-C4-C5 61°; C3-C4-C5-F6 170°; O2-C3-O8-C9 -56°; O2-C3-C10-C11 -15° | 0.00 |
| 2 | C1-O2-C3-C4 56°; O2-C3-C4-C5 -180°; C3-C4-C5-F6 165°; O2-C3-O8-C9 -51°; O2-C3-C10-C11 149° | 1.42 |
| 3 | C1-O2-C3-C4 -60°; O2-C3-C4-C5 103°; C3-C4-C5-F6 -71°; O2-C3-O8-C9 55°; O2-C3-C10-C11 18° | 2.68 |
| 4 | C1-O2-C3-C4 59°; O2-C3-C4-C5 -95°; C3-C4-C5-F6 156°; O2-C3-O8-C9 -57°; O2-C3-C10-C11 168° | 3.01 |
| 5 | C1-O2-C3-C4 67°; O2-C3-C4-C5 -128°; C3-C4-C5-F6 171°; O2-C3-O8-C9 -61°; O2-C3-C10-C11 -7° | 3.28 |

C#CCC[C@@](O)(OC)C(F)F:

| conformer | shape | energy above the lowest (kcal/mol) |
| --- | --- | --- |
| 1 | C2-C3-C4-C5 173°; C3-C4-C5-O6 -178°; C4-C5-O6-H17 -170°; C4-C5-O7-C8 -60°; C4-C5-C9-F10 164° | 0.00 |
| 2 | C2-C3-C4-C5 64°; C3-C4-C5-O6 -73°; C4-C5-O6-H17 42°; C4-C5-O7-C8 -173°; C4-C5-C9-F10 172° | 0.94 |
| 3 | C2-C3-C4-C5 172°; C3-C4-C5-O6 -174°; C4-C5-O6-H17 -176°; C4-C5-O7-C8 -59°; C4-C5-C9-F10 -70° | 1.43 |
| 4 | C2-C3-C4-C5 173°; C3-C4-C5-O6 178°; C4-C5-O6-H17 45°; C4-C5-O7-C8 180°; C4-C5-C9-F10 42° | 1.75 |
| 5 | C2-C3-C4-C5 -70°; C3-C4-C5-O6 -166°; C4-C5-O6-H17 -155°; C4-C5-O7-C8 -164°; C4-C5-C9-F10 165° | 1.89 |

N#Cc1ccc([SiH2]CS)cc1:

| conformer | shape | energy above the lowest (kcal/mol) |
| --- | --- | --- |
| 1 | C5-C6-Si7-C8 -94°; C6-Si7-C8-S9 58°; Si7-C8-S9-H18 -55° | 0.00 |
| 2 | C5-C6-Si7-C8 -97°; C6-Si7-C8-S9 -67°; Si7-C8-S9-H18 -57° | 0.36 |
| 3 | C5-C6-Si7-C8 86°; C6-Si7-C8-S9 177°; Si7-C8-S9-H18 -51° | 0.63 |
| 4 | C5-C6-Si7-C8 96°; C6-Si7-C8-S9 65°; Si7-C8-S9-H18 -176° | 1.05 |

CC(C)(C)CNCBr:

| conformer | shape | energy above the lowest (kcal/mol) |
| --- | --- | --- |
| 1 | C1-C2-C5-N6 -177°; C2-C5-N6-C7 -169°; C5-N6-C7-Br8 -63° | 0.00 |
| 2 | C1-C2-C5-N6 179°; C2-C5-N6-C7 -109°; C5-N6-C7-Br8 -66° | 1.04 |
| 3 | C1-C2-C5-N6 -161°; C2-C5-N6-C7 -86°; C5-N6-C7-Br8 92° | 4.38 |
| 4 | C1-C2-C5-N6 -58°; C2-C5-N6-C7 -165°; C5-N6-C7-Br8 86° | 5.49 |
| 5 | C1-C2-C5-N6 -59°; C2-C5-N6-C7 -175°; C5-N6-C7-Br8 176° | 6.67 |

FC(F)CCC(F)F:

| conformer | shape | energy above the lowest (kcal/mol) |
| --- | --- | --- |
| 1 | F1-C2-C4-C5 59°; C2-C4-C5-C6 180°; C4-C5-C6-F7 59° | 0.00 |
| 2 | F1-C2-C4-C5 -62°; C2-C4-C5-C6 -179°; C4-C5-C6-F7 180° | 0.53 |
| 3 | F1-C2-C4-C5 57°; C2-C4-C5-C6 77°; C4-C5-C6-F7 174° | 0.66 |
| 4 | F1-C2-C4-C5 165°; C2-C4-C5-C6 52°; C4-C5-C6-F7 165° | 2.56 |
| 5 | F1-C2-C4-C5 -49°; C2-C4-C5-C6 -63°; C4-C5-C6-F7 86° | 3.65 |

14
FC(F)CCC(F)F conformer 1, 0.00 kcal/mol
F -1.0812 -1.6719 1.5327
C -0.8292 -1.7217 0.1953
F 0.2804 -2.4949 0.0356
C -0.5888 -0.3401 -0.3451
C 0.5851 0.3410 0.3440
C 0.8312 1.7217 -0.1950
F -0.2764 2.4986 -0.0381
F 1.0872 1.6724 -1.5318
H -1.6623 -2.2364 -0.2797
H -0.4073 -0.4260 -1.4158
H -1.5023 0.2368 -0.2073
H 1.4966 -0.2395 0.2079
H 0.4022 0.4268 1.4145
H 1.6648 2.2331 0.2828

14
FC(F)CCC(F)F conformer 2, 0.53 kcal/mol
F 2.0263 -0.4557 -1.4320
C 0.7020 -0.6943 -1.6422
F 0.4437 -0.3842 -2.9384
C -0.1291 0.1650 -0.7325
C 0.1337 -0.1575 0.7310
C -0.7057 0.6908 1.6433
F -0.4464 0.3759 2.9378
F -2.0274 0.4422 1.4302
H 0.5361 -1.7638 -1.5130
H -1.1771 -0.0002 -0.9783
H 0.1110 1.2055 -0.9557
H -0.0981 -1.2007 0.9510
H 1.1802 0.0147 0.9787
H -0.5492 1.7624 1.5203

14
FC(F)CCC(F)F conformer 3, 0.66 kcal/mol
F -0.9203 0.0667 2.1931
C -0.9172 0.9082 1.1239
F -1.9378 0.5086 0.3123
C 0.4005 0.8352 0.4025
C 0.7772 -0.5650 -0.0710
C 0.0348 -1.0193 -1.3004
F 0.5361 -2.2182 -1.7016
F 0.2497 -0.1401 -2.3204
H -1.1575 1.9061 1.4861
H 0.3682 1.5296 -0.4363
H 1.1583 1.1982 1.0962
H 0.6108 -1.2959 0.7185
H 1.8362 -0.5876 -0.3262
H -1.0390 -1.1265 -1.1767

14
FC(F)CCC(F)F conformer 4, 2.56 kcal/mol
F -0.9465 0.3131 2.6748
C -0.2237 -0.0648 1.5868
F -0.3824 -1.4114 1.4634
C -0.7616 0.6298 0.3626
C 0.1542 0.5910 -0.8577
C 0.6440 -0.7807 -1.2443
F 1.1557 -0.7399 -2.5035
F 1.6625 -1.1572 -0.4228
H 0.8276 0.1276 1.7945
H -0.9417 1.6692 0.6319
H -1.7285 0.1768 0.1414
H -0.3835 0.9975 -1.7127
H 1.0386 1.2099 -0.7028
H -0.1147 -1.5609 -1.2116

CO/C(CCC#N)=N/CC(F)(F)F:

| conformer | shape | energy above the lowest (kcal/mol) |
| --- | --- | --- |
| 1 | C1-O2-C3-C4 -178°; O2-C3-C4-C5 72°; C3-C4-C5-C6 65°; C3-N8-C9-C10 -97°; N8-C9-C10-F11 64° | 0.00 |
| 2 | C1-O2-C3-C4 -178°; O2-C3-C4-C5 78°; C3-C4-C5-C6 65°; C3-N8-C9-C10 -140°; N8-C9-C10-F11 -60° | 0.13 |
| 3 | C1-O2-C3-C4 -176°; O2-C3-C4-C5 85°; C3-C4-C5-C6 -178°; C3-N8-C9-C10 116°; N8-C9-C10-F11 58° | 0.52 |
| 4 | C1-O2-C3-C4 178°; O2-C3-C4-C5 -78°; C3-C4-C5-C6 179°; C3-N8-C9-C10 100°; N8-C9-C10-F11 58° | 1.10 |
| 5 | C1-O2-C3-C4 -178°; O2-C3-C4-C5 73°; C3-C4-C5-C6 -178°; C3-N8-C9-C10 168°; N8-C9-C10-F11 -61° | 1.10 |